Bond strengths of C#CCCC(O)(O)CCO, computed (isolated molecules, 298.15 K, ±0.5 kcal/mol)

{"bond": "C-C", "radicals_formed": "C#C[CH2] + [CH2]C(O)(O)CCO", "bond_dissociation_enthalpy_kcal_per_mol": 81.0}
{"bond": "C-H", "radicals_formed": "C#C[CH]CC(O)(O)CCO + [H] (hydrogen atom)", "bond_dissociation_enthalpy_kcal_per_mol": 89.1}
{"bond": "C-C", "radicals_formed": "C#CC[CH2] + OCC[C](O)O", "bond_dissociation_enthalpy_kcal_per_mol": 89.3}
{"bond": "C-C", "radicals_formed": "C#CCCC([CH2])(O)O + [CH2]O", "bond_dissociation_enthalpy_kcal_per_mol": 90.4}
{"bond": "C-C", "radicals_formed": "C#CCC[C](O)O + [CH2]CO", "bond_dissociation_enthalpy_kcal_per_mol": 91.8}
{"bond": "C-H", "radicals_formed": "C#CCCC(O)(O)C[CH]O + [H] (hydrogen atom)", "bond_dissociation_enthalpy_kcal_per_mol": 92.5}
{"bond": "C-O", "radicals_formed": "C#CCCC(O)(O)C[CH2] + [OH] (hydroxyl radical)", "bond_dissociation_enthalpy_kcal_per_mol": 96.1}
{"bond": "C-O", "radicals_formed": "C#CCC[C](O)CCO + [OH] (hydroxyl radical)", "bond_dissociation_enthalpy_kcal_per_mol": 100.5}
{"bond": "C-H", "radicals_formed": "C#CC[CH]C(O)(O)CCO + [H] (hydrogen atom)", "bond_dissociation_enthalpy_kcal_per_mol": 101.7}
{"bond": "C-H", "radicals_formed": "C#CCCC(O)(O)[CH]CO + [H] (hydrogen atom)", "bond_dissociation_enthalpy_kcal_per_mol": 102.4}
{"bond": "O-H", "radicals_formed": "C#CCCC(O)(O)CC[O] + [H] (hydrogen atom)", "bond_dissociation_enthalpy_kcal_per_mol": 105.4}
{"bond": "O-H", "radicals_formed": "C#CCCC([O])(O)CCO + [H] (hydrogen atom)", "bond_dissociation_enthalpy_kcal_per_mol": 109.6}
{"bond": "C-C", "radicals_formed": "[C]#C + [CH2]CC(O)(O)CCO", "bond_dissociation_enthalpy_kcal_per_mol": 125.6}
{"bond": "C-H", "radicals_formed": "[C]#CCCC(O)(O)CCO + [H] (hydrogen atom)", "bond_dissociation_enthalpy_kcal_per_mol": 133.3}